Geometry (calculated, gas phase, Å, at the energy minimum)

25
C6H14N3OP
H -2.077 -0.707 1.621
C -0.261 -0.113 0.554
H 1.811 -0.751 -2.555
C -0.715 -1.997 -1.463
C 0.459 0.867 -2.338
H -0.764 -1.873 1.814
C 1.422 -0.134 -1.747
P 0.680 -1.296 -0.503
H 0.693 1.581 3.173
H 1.529 0.412 1.369
H -0.371 2.661 -1.947
H 0.195 -0.644 3.378
C -0.999 -0.811 1.740
N -0.554 -0.113 2.954
H -1.354 -2.566 -0.788
N 0.367 2.043 -1.656
N 0.644 0.874 1.171
O -0.181 0.633 -3.348
H -1.299 -1.228 -1.967
H -0.323 -2.682 -2.213
H 0.653 2.061 -0.686
H -0.822 1.842 2.286
C -0.003 1.143 2.463
H -0.990 0.431 -0.051
H 2.259 0.366 -1.260
SMILES: C[P@@](CC(N)=O)[C@H]1CNCN1

24
C9H12NOP
C -1.056 0.329 2.076
H 0.953 0.193 1.666
C -1.196 1.553 1.209
O -2.021 -0.236 2.557
C 0.183 0.281 -0.889
C 1.373 1.021 -0.863
H 3.511 0.989 -1.008
H 1.529 -2.771 -1.534
H 1.331 2.092 -0.706
P -1.376 1.195 -0.611
C 1.490 -1.708 -1.339
H -0.344 2.226 1.316
H -2.096 2.084 1.515
H -3.569 0.293 -0.265
C -2.622 -0.144 -0.577
C 2.665 -0.968 -1.283
H -2.380 -0.953 0.110
H -0.642 -1.688 -1.167
H 3.620 -1.451 -1.433
N 0.221 -0.102 2.289
C 2.603 0.402 -1.042
H -2.748 -0.535 -1.587
C 0.258 -1.090 -1.137
H 0.313 -1.013 2.705
SMILES: C[P@@](CC(N)=O)c1ccccc1

22
C7H10N3OP
H -1.440 -0.403 -2.129
N -1.744 1.458 2.184
N 0.196 0.156 2.677
H -1.955 2.141 0.252
C 0.576 0.259 1.402
H -0.841 -2.851 0.354
C -0.165 0.958 0.447
H -1.271 0.670 4.024
C 2.064 0.831 -1.309
N -1.061 -2.167 -0.349
C -1.331 1.557 0.920
C -0.367 -0.500 -1.968
H 1.499 -0.241 1.138
H 0.112 -0.644 -2.937
H 2.334 -0.149 -0.923
P 0.258 1.136 -1.323
H 2.542 1.618 -0.726
O 1.096 -2.133 -1.011
H 2.420 0.910 -2.335
C -0.951 0.758 2.994
H -1.942 -1.694 -0.300
C -0.030 -1.671 -1.084
SMILES: C[P@@](CC(N)=O)c1cncnc1

38
C12H19N4O2P
N -1.074 0.275 -1.095
H 2.002 2.651 2.815
H -3.843 0.407 -4.112
H 0.197 1.464 3.707
H 2.764 1.786 4.121
C 0.560 0.089 2.131
C -0.557 0.306 0.121
H 0.065 -1.697 -1.649
H 1.168 -0.800 1.951
H -3.228 -1.516 0.630
P -3.185 -0.997 -2.278
O -1.628 -4.014 -2.947
H 1.171 0.081 4.163
N -0.133 -2.636 -1.949
H 3.881 1.182 0.093
C 2.279 1.650 3.154
H -2.312 -1.965 -4.291
H 0.455 1.973 1.000
H 1.790 0.887 -0.846
H 3.408 0.003 2.274
H -4.140 1.204 -2.563
C -3.426 0.603 -3.124
C -1.207 -2.892 -2.742
H -2.487 1.144 -3.221
C 3.004 1.415 0.695
H -1.111 -0.878 -3.538
N -2.213 -0.466 -0.936
C 0.626 0.902 0.804
H 2.834 2.501 0.625
H 4.272 1.522 2.385
O -0.815 -0.374 2.312
C 1.009 0.817 3.374
C -1.318 -0.396 1.051
H 0.233 -3.402 -1.412
N 1.890 0.655 0.134
C 3.299 1.084 2.157
C -1.844 -1.663 -3.355
C -2.385 -0.905 0.364
SMILES: C[P@@](CC(N)=O)n1cc2c(n1)[C@@H]1NCCCC[C@H]1O2